Computed proton affinities (gas phase, 298.15 K, from a machine-learned potential, ±0.017 eV)

**NCBr**

ion formed: atom; proton affinity (eV)
[NH3+]CBr: N; 8.708

**NCC(F)(F)F**

[NH3+]CC(F)(F)F: N; 8.708

**NCC(F)F**

[NH3+]CC(F)F: N; 9.039

**NCCN**

NCC[NH3+]: N; 9.826

**NCCl**

[NH3+]CCl: N; 8.699

**NCF**

[NH3+]CF: N; 8.589

**NCOC(F)(F)F**

[NH3+]COC(F)(F)F: N; 8.554

**NCOc1ccccc1**

[NH3+]COc1ccccc1: N; 9.194

**NCc1ccncc1**

NCc1cc[nH+]cc1: N; 9.925
[NH3+]Cc1ccncc1: N; 9.272